## Computed isomers (gas phase, 298.15 K, ±0.2 kcal/mol)

### C5H7NS

isomer: ΔH relative to the lowest isomer listed (kcal/mol)
- C=C/N=C/C=C\S: 0.0
- C=C/N=C/C=C/S: 1.2
- C=C/N=C\C=C\S: 5.2
- C=C/N=C\C=C/S: 6.4

### C5H7F3S

- CS[C@H]1C[C@@H]1C(F)(F)F: 0.0
- CS[C@H]1C[C@H]1C(F)(F)F: 3.0

### C7H9FO

- C=CC/C=C/C(=O)CF: 0.0
- C=CC/C=C\C(=O)CF: 1.8

### C11H17F3O

- CC(C)(C)[C@H]1CCC=C[C@H]1OC(F)(F)F: 0.0
- CC(C)(C)[C@H]1CCC=C[C@@H]1OC(F)(F)F: 1.2

### C8H9BO4

- O=C[C@H](/C=C\c1ccco1)B(O)O: 0.0
- O=C[C@H](/C=C/c1ccco1)B(O)O: 1.3

### C16H24F3NO3S

- C=C[C@H]1[C@@H](OC(F)(F)F)[C@H](S(C)(=O)=O)CC[C@@H]1/N=C/C1CCCC1: 0.0
- C=C[C@H]1[C@H](OC(F)(F)F)[C@@H](S(C)(=O)=O)CC[C@H]1/N=C\C1CCCC1: 1.5
- C=C[C@H]1[C@@H](OC(F)(F)F)[C@H](S(C)(=O)=O)CC[C@H]1/N=C\C1CCCC1: 5.2
- C=C[C@H]1[C@H](OC(F)(F)F)[C@H](S(C)(=O)=O)CC[C@@H]1/N=C\C1CCCC1: 6.6